Conformers, computed (gas phase, atoms numbered as in the SMILES, hydrogens last, from a machine-learned potential, ±0.4 kJ/mol)

CC(=O)CC1=C[C@@H]1CCO:

conformer: shape, ΔE (kJ/mol)
- 1: C1-C2-C4-C5 -170°; C2-C4-C5-C6 107°; C6-C7-C8-C9 -155°; C7-C8-C9-O10 59°; C8-C9-O10-H22 44°; hydrogen bond O10-H···O3 2.01 Å, 0.0
- 2: C1-C2-C4-C5 -158°; C2-C4-C5-C6 -142°; C6-C7-C8-C9 -146°; C7-C8-C9-O10 65°; C8-C9-O10-H22 -179°, 5.9
- 3: C1-C2-C4-C5 -80°; C2-C4-C5-C6 147°; C6-C7-C8-C9 -156°; C7-C8-C9-O10 75°; C8-C9-O10-H22 -86°; hydrogen bond O10-H···O3 2.17 Å, 6.3
- 4: C1-C2-C4-C5 179°; C2-C4-C5-C6 7°; C6-C7-C8-C9 -138°; C7-C8-C9-O10 69°; C8-C9-O10-H22 67°, 10.1
- 5: C1-C2-C4-C5 176°; C2-C4-C5-C6 118°; C6-C7-C8-C9 -152°; C7-C8-C9-O10 -61°; C8-C9-O10-H22 -62°, 11.2

CC(=O)CC1=C[C@@H]1CN:

- 1: C1-C2-C4-C5 -172°; C2-C4-C5-C6 126°; C6-C7-C8-N9 -151°; C7-C8-N9-H19 74°; hydrogen bond N9-H···O3 2.27 Å, 0.0
- 2: C1-C2-C4-C5 176°; C2-C4-C5-C6 123°; C6-C7-C8-N9 -19°; C7-C8-N9-H19 -70°; hydrogen bond N9-H···O3 2.24 Å, 1.4
- 3: C1-C2-C4-C5 -91°; C2-C4-C5-C6 110°; C6-C7-C8-N9 -151°; C7-C8-N9-H19 -61°, 1.8
- 4: C1-C2-C4-C5 72°; C2-C4-C5-C6 8°; C6-C7-C8-N9 -38°; C7-C8-N9-H19 64°, 3.9
- 5: C1-C2-C4-C5 -173°; C2-C4-C5-C6 -126°; C6-C7-C8-N9 -42°; C7-C8-N9-H19 59°, 5.0

CC(=O)CC1=C[C@@H]1F:

- 1: C1-C2-C4-C5 51°; C2-C4-C5-C6 118°, 0.0
- 2: C1-C2-C4-C5 56°; C2-C4-C5-C6 114°, 0.1
- 3: C1-C2-C4-C5 -177°; C2-C4-C5-C6 -121°, 1.7
- 4: C1-C2-C4-C5 74°; C2-C4-C5-C6 3°, 2.7

CC(=O)CC1=C[C@@H]1[S@](C)=O:

- 1: C1-C2-C4-C5 83°; C2-C4-C5-C6 24°; C6-C7-S8-C9 67°, 0.0
- 2: C1-C2-C4-C5 -89°; C2-C4-C5-C6 116°; C6-C7-S8-C9 -161°, 7.6

CC(=O)CC1=C[C@@H]1[Si](C)(C)C:

- 1: C1-C2-C4-C5 49°; C2-C4-C5-C6 -130°; C6-C7-Si8-C9 -151°, 0.0
- 2: C1-C2-C4-C5 -65°; C2-C4-C5-C6 -120°; C6-C7-Si8-C9 -29°, 0.4
- 3: C1-C2-C4-C5 -59°; C2-C4-C5-C6 8°; C6-C7-Si8-C9 -152°, 1.0
- 4: C1-C2-C4-C5 67°; C2-C4-C5-C6 7°; C6-C7-Si8-C9 90°, 1.1
- 5: C1-C2-C4-C5 175°; C2-C4-C5-C6 2°; C6-C7-Si8-C9 -30°, 2.4

CC(=O)CC1=C[C@@H]1c1ccccc1:

- 1: C1-C2-C4-C5 78°; C2-C4-C5-C6 111°; C6-C7-C8-C9 -27°, 0.0
- 2: C1-C2-C4-C5 -41°; C2-C4-C5-C6 -128°; C6-C7-C8-C9 -26°, 2.2
- 3: C1-C2-C4-C5 49°; C2-C4-C5-C6 -4°; C6-C7-C8-C9 -24°, 3.7
- 4: C1-C2-C4-C5 67°; C2-C4-C5-C6 -117°; C6-C7-C8-C9 -21°, 6.4